Tautomers, computed (gas phase, 298.15 K, machine-learned potential, ±2 kJ/mol):

tautomer A	tautomer B	ΔH (A to B) (kJ/mol)	ΔG (A to B) (kJ/mol)	B at equilibrium (%)
O=C1C=CC=C2C=CC([N+](=O)[O-])C=C12	O=[N+]([O-])c1ccc2cccc(O)c2c1	-141	-138	>99
O=C1C=CC=C2C=CC(=[N+]([O-])O)C=C12	O=[N+]([O-])c1ccc2cccc(O)c2c1	-110	-108	>99
COC(C)=NC=C(O)O	COC(C)=NCC(=O)O	-76	-77	>99
O=C1CC=C(CO)S1	OCc1ccc(O)s1	21	21	<1
CC(=N)C(O)OCN	CC(N)C(=O)OCN	-81	-80	>99
CC(N)=C(O)OCN	CC(N)C(=O)OCN	-104	-102	>99
C=C(N)C(O)OCN	CC(N)C(=O)OCN	-95	-96	>99
CC(O)=NCOc1cccc(C=O)c1	CC(=O)NCOc1cccc(C=O)c1	-51	-54	>99
C=C(O)NCOc1cccc(C=O)c1	CC(=O)NCOc1cccc(C=O)c1	-110	-111	>99
COc1ccc(CNC(O)=CCCO)cc1	COc1ccc(CNC(=O)CCCO)cc1	-99	-99	>99
COc1ccc(CN=C(O)CCCO)cc1	COc1ccc(CNC(=O)CCCO)cc1	-59	-60	>99
C=C(O)c1nc(OC)cs1	COc1csc(C(C)=O)n1	-43	-46	>99
C#CC=C(O)OCS	C#CCC(=O)OCS	-75	-75	>99
C=C(O)C=C=CCC=C(O)O	CC(=O)C=C=CCCC(=O)O	-151	-151	>99
CC(=O)C=C=CCC=C(O)O	CC(=O)C=C=CCCC(=O)O	-113	-107	>99
C=C(O)C=C=CCCC(=O)O	CC(=O)C=C=CCCC(=O)O	-42	-45	>99
N#Cc1ccc(C=C(O)SCF)cc1	N#Cc1ccc(CC(=O)SCF)cc1	-52	-53	>99
CC(=O)N=c1ccc(CO)c[nH]1	CC(=O)Nc1ccc(CO)cn1	-32	-35	>99
C=C(O)N=c1ccc(CO)c[nH]1	CC(=O)Nc1ccc(CO)cn1	-141	-145	>99
CC(O)=Nc1ccc(CO)cn1	CC(=O)Nc1ccc(CO)cn1	-26	-30	>99
C=C(O)Nc1ccc(CO)cn1	CC(=O)Nc1ccc(CO)cn1	-87	-91	>99
CCCN=C(O)c1cccc(C(N)=O)c1	CCCNC(=O)c1cccc(C(N)=O)c1	-56	-57	>99
CCCN=C(O)c1cccc(C(=N)O)c1	CCCNC(=O)c1cccc(C(N)=O)c1	-105	-107	>99
CCCNC(=O)c1cccc(C(=N)O)c1	CCCNC(=O)c1cccc(C(N)=O)c1	-49	-50	>99